**Bond dissociation enthalpy by substituent, calculated (gas phase, 298.15 K, machine-learned potential, ±1.9 kJ/mol)**

| substituent | molecule | product | bond dissociation enthalpy (kJ/mol) |
| --- | --- | --- | --- |
| mercapto | CCOCS | C[CH]OCS + [H] | 402.7 |
| hydroxymethyl | CCOCCO | C[CH]OCCO + [H] | 398.9 |
| H | CCOC | C[CH]OC + [H] | 397.3 |
| benzyl | CCOCCc1ccccc1 | C[CH]OCCc1ccccc1 + [H] | 398.1 |
| amino | CCOCN | C[CH]OCN + [H] | 395.7 |

| substituent | molecule | product | bond dissociation enthalpy (kJ/mol) |
| --- | --- | --- | --- |
| methyl | CC(=O)Oc1ccc(C)cc1 | CC(=O)Oc1[c]cc(C)cc1 + [H] | 475.5 |
| azidocarbonyl | CC(=O)Oc1ccc(C(=O)N=[N+]=[N-])cc1 | CC(=O)Oc1[c]cc(C(=O)N=[N+]=[N-])cc1 + [H] | 481.7 |
| acetoxy | CC(=O)Oc1ccc(OC(C)=O)cc1 | CC(=O)Oc1[c]cc(OC(C)=O)cc1 + [H] | 476.6 |
| vinyl | C=Cc1ccc(OC(C)=O)cc1 | C=Cc1c[c]c(OC(C)=O)cc1 + [H] | 475.3 |
| phenyl | CC(=O)Oc1ccc(-c2ccccc2)cc1 | CC(=O)Oc1[c]cc(-c2ccccc2)cc1 + [H] | 475.2 |